Reaction enthalpies from bond strengths, computed (isolated molecules, 298.15 K, bond dissociation enthalpies in kJ/mol, from a machine-learned potential, ±2 kJ/mol)

CN(C)C(=O)CC(=O)O + hydrogen fluoride (F) → CN(CF)C(=O)CC(=O)O + hydrogen ([H][H])
Broken: C-H in CN(C)C(=O)CC(=O)O 389.3, F-H in hydrogen fluoride (F) 570.3
Formed: C-F in CN(CF)C(=O)CC(=O)O 450.2, H-H in hydrogen ([H][H]) 435.4
ΔH = 959.6 - 885.6 = 74.0 kJ/mol